## Computed electron affinities of radicals (gas phase, 298.15 K, ±2 kJ/mol)

radical,anion,electron affinity (kJ/mol)
COc1cccc(CC[NH])c1,COc1cccc(CC[NH-])c1,106
[NH]C(=O)c1cnc(S)cn1,[NH-]C(=O)c1cnc(S)cn1,317
NC(=O)c1cnc([S])cn1,NC(=O)c1cnc([S-])cn1,315
Cc1cccc(-c2ccc([NH])cc2)c1,Cc1cccc(-c2ccc([NH-])cc2)c1,181
NCC1=Cc2cccc(F)c2[N]1,NCc1cc2cccc(F)c2[n-]1,265
O=C[C]1CC(Cl)CCC1=O,O=C[C-]1CC(Cl)CCC1=O,286
O=CC1CC(Cl)C[CH]C1=O,O=CC1CC(Cl)C[CH-]C1=O,232
[O]N(C#Cc1csnc1S(=O)(=O)C1CNCO1)c1ncsn1,O=S(=O)(c1nscc1C#CN([O-])c1ncsn1)C1CNCO1,226
O=S(=O)([C]1CNCO1)c1nscc1C#CN(O)c1ncsn1,O=S(=O)(c1nscc1C#CN(O)c1ncsn1)[C-]1CNCO1,167